**Geometry, calculated (gas phase, Å, at the energy minimum)**

c1ccc(Cc2cc(C3CC3)n[nH]2)cc1, C13H14N2

Rotational constants (GHz): 1.803, 0.261, 0.254

29
c1ccc(Cc2cc(C3CC3)n[nH]2)cc1 C13H14N2
C 0.255 -2.507 -2.777
H 1.421 -2.951 -4.615
H -1.904 1.991 -0.358
H -0.653 -2.873 -3.234
N 0.531 0.211 -0.534
C -0.136 1.211 3.754
N 1.091 -0.721 -1.331
H 1.120 0.814 0.011
C -0.373 2.890 1.557
H -2.582 0.644 0.535
C -0.941 1.620 1.510
C 0.428 2.484 3.793
C 1.509 -2.575 -3.607
H 2.214 -1.771 -3.461
C -0.818 0.167 -0.521
H -0.048 0.554 4.608
H -1.242 -0.210 2.588
C 1.319 -3.534 -2.474
H -0.469 3.548 0.703
C 0.309 3.322 2.692
C 0.057 -1.379 -1.850
H 0.955 2.817 4.675
H -2.162 -1.193 -1.611
H 0.742 4.312 2.715
H 1.102 -4.566 -2.705
C -1.646 1.135 0.268
H 1.897 -3.362 -1.579
C -0.812 0.783 2.620
C -1.167 -0.862 -1.371

NC(=O)[C@@H](N)C[N+](=O)[O-], C3H7N3O3

Rotational constants (GHz): 3.466, 0.940, 0.849

16
NC(=O)[C@@H](N)C[N+](=O)[O-] C3H7N3O3
H 0.941 1.107 0.027
O -1.066 2.566 -0.572
H 0.218 0.475 -2.021
H -1.702 -0.321 0.582
C 0.334 0.202 -0.000
H 2.320 -2.317 0.966
N 1.811 -1.678 0.385
H 1.933 -1.653 -0.611
H -0.962 0.984 1.546
N -1.695 1.546 -0.329
O -2.803 1.282 -0.768
C -1.042 0.541 0.558
H -0.406 -0.950 -1.529
C 0.993 -0.782 0.969
O 0.786 -0.715 2.167
N 0.342 -0.287 -1.369

C#C[C@@H]1CCN(C2CC2)C1, C9H13N

Rotational constants (GHz): 3.630, 0.711, 0.634

23
C#C[C@@H]1CCN(C2CC2)C1 C9H13N
C -1.691 -2.211 1.191
H 0.364 0.890 -2.257
H 1.603 0.181 0.413
H 3.684 3.378 -1.550
C 0.924 -0.059 -0.420
H -1.335 2.046 -1.251
C -0.426 -1.425 1.040
H 0.149 -1.231 1.947
C 2.828 2.756 -1.469
H -2.503 -1.938 0.534
C -0.933 0.883 0.542
C 0.676 1.199 -1.260
H -0.466 1.153 1.502
H 1.353 -0.881 -0.991
H -1.975 -2.536 2.179
C 1.854 2.050 -1.384
H -2.009 0.819 0.695
N -0.410 -0.390 0.057
C -0.478 -2.840 0.554
H 0.059 -3.592 1.112
H -0.502 -2.977 -0.516
H -0.241 2.843 -0.124
C -0.525 1.882 -0.544

CP(C)C1=NOCC1, C5H10NOP

Rotational constants (GHz): 3.362, 1.160, 0.969

18
CP(C)C1=NOCC1 C5H10NOP
C -0.701 -0.294 -2.059
H -0.988 1.405 3.223
P 0.837 0.316 -1.254
H -0.234 2.307 1.087
H -1.052 -1.225 -1.616
H -1.483 0.461 -1.983
C 1.834 -1.217 -1.248
C -0.712 1.328 1.037
C 0.258 0.323 0.466
H 1.289 -2.054 -0.817
H 2.112 -1.445 -2.277
O 0.218 -0.133 2.616
H -0.497 -0.454 -3.117
N 0.765 -0.445 1.358
H -1.626 1.421 0.454
H 2.742 -1.055 -0.671
H -1.825 0.063 2.401
C -0.937 0.698 2.401

C=CC/C=C\CCl, C6H9Cl

Rotational constants (GHz): 4.609, 0.870, 0.785

16
C=CC/C=C\CCl C6H9Cl
H 0.317 1.846 0.362
H 0.309 -0.389 -2.290
C -1.295 0.623 1.010
H -1.152 2.367 2.181
C -0.105 0.867 0.125
C 1.375 -1.092 -0.549
H -0.427 0.895 -0.916
C -1.684 1.445 1.982
H 2.109 -1.822 -0.229
H 1.771 -1.321 -2.640
C 0.929 -1.214 -1.962
H -1.839 -0.298 0.834
Cl -0.057 -2.705 -2.180
H 1.352 -0.232 1.337
H -2.542 1.222 2.599
C 0.939 -0.191 0.335